**Computed enthalpies of isomers (isolated molecules, 298.15 K)**

C12H8N6 (±0.012 eV):

isomer: enthalpy above the lowest of these (eV)
C(=N\c1nnc2cncnc2n1)/c1ccccc1: 0.000
C(=N/c1nnc2cncnc2n1)/c1ccccc1: 0.199

C7H15NO (±0.018 eV):

CC(=O)CCCCCN: 0.000
NCCCCCCC=O: 0.352

C19H32N2O2 (±0.014 eV):

CC(C)(C)NC(=O)[C@@H]1CC[C@H]1NC(=O)C1C[C@@H]2CCCC[C@H]2C1: 0.000
CC(C)(C)NC(=O)[C@@H]1CC[C@@H]1NC(=O)C1C[C@H]2CCCC[C@@H]2C1: 0.070
CC(C)(C)NC(=O)[C@@H]1CC[C@@H]1NC(=O)C1C[C@@H]2CCCC[C@H]2C1: 0.085
CC(C)(C)NC(=O)[C@@H]1CC[C@@H]1NC(=O)[C@H]1C[C@H]2CCCC[C@H]2C1: 0.196

C11H11NO2 (±0.03 eV):

C=C[C@@H]1COC(=O)[C@H]1c1ccncc1: 0.000
COC[C@@H]1O[C@H]1c1ccc(C#N)cc1: 1.391

C10H10F2O2 (±0.03 eV):

O=C(O)[C@@H](Cc1ccccc1)C(F)F: 0.000
CC(=O)O[C@@H](F)Cc1ccc(F)cc1: 0.261
O=C(COc1ccccc1)CC(F)F: 1.172

C15H14N2O (±0.03 eV):

O=C(Nc1cccc2c1NCC2)c1ccccc1: 0.000
O=C(Nc1ccncc1)c1cccc2c1CCC2: 0.001
O=C(Cc1ncnc2c1CCC2)c1ccccc1: 0.374

C5H9NO (±0.014 eV):

C=C(C)CC(=N)O: 0.000
CCC[C@@H](O)C#N: 0.071
COCCCC#N: 0.390
C=C(C)C(=N)CO: 0.517
CN(C=O)C1CC1: 0.559
N=C/C=C/CCO: 0.776
CO/C=C/C=C\N: 1.103
C1N[C@@H]2COC[C@H]12: 1.150
C1C[C@@H]2N[C@@H]2CO1: 1.177
C/C(N)=C/[C@@H]1CO1: 1.185
C=C(C)/C(C)=N/O: 1.484
C=C(C)C/C=N/O: 1.765

C6H8F4 (±0.009 eV):

F[C@@H]1CCC[C@H]1C(F)(F)F: 0.000
F[C@@H]1CCC[C@@H]1C(F)(F)F: 0.099